# Computed electron affinities of radicals (gas phase, 298.15 K, machine-learned potential, ±0.02 eV)

radical: anion | electron affinity (eV)
C=CCOC(=O)[N]C: C=CCOC(=O)[N-]C | 2.694
[O]P(=O)(O)OC=COc1ccccc1: O=P([O-])(O)OC=COc1ccccc1 | 3.924